A distorted molecule: calculated positions (Å), displacements from the relaxed shape (Å), forces (eV/Å, ±0.009) and work on the way back, half of force times distance (eV); atoms in the order of the SMILES, hydrogens last

C=CC[SiH2]C[SiH3]

{"atoms": ["C", "C", "C", "Si", "C", "Si", "H", "H", "H", "H", "H", "H", "H", "H", "H", "H", "H", "H"],
 "positions": [[-1.332, -1.529, 1.397], [-1.693, -0.797, 0.67], [-1.199, -0.731, -0.804], [-0.389, 1.023, -1.211], [0.904, 1.317, -0.007], [2.367, 0.479, -0.065], [-1.674, -1.437, 2.596], [-0.196, -2.056, 1.464], [-2.904, -0.393, 0.838], [-0.4, -1.563, -0.954], [-2.149, -0.746, -1.33], [-1.472, 2.182, -1.007], [-0.05, 1.037, -2.445], [0.406, 1.293, 1.046], [1.094, 2.361, 0.001], [2.829, 0.324, -1.453], [3.173, 0.679, 0.907], [1.958, -1.115, 0.206]],
 "displacements": [[-0.132, -0.036, -0.183], [0.073, 0.021, 0.092], [0.009, -0.013, 0.002], [0.1, 0.035, -0.081], [0.039, -0.055, -0.101], [0.004, 0.214, -0.063], [-0.035, 0.065, 0.028], [0.092, 0.001, 0.032], [-0.225, -0.128, 0.067], [0.027, -0.097, 0.002], [-0.163, 0.158, 0.22], [0.102, 0.192, 0.011], [-0.099, -0.005, 0.063], [-0.039, -0.014, -0.055], [-0.097, -0.044, 0.055], [-0.154, -0.036, -0.113], [-0.197, 0.038, -0.103], [-0.025, 0.029, -0.021]],
 "forces": [[12.419, -17.545, 23.777], [-12.498, 17.088, -19.693], [1.014, 1.262, 1.156], [-4.545, -0.565, 5.136], [-3.583, 2.577, 2.973], [-1.086, -6.612, -3.639], [0.358, -0.891, -3.187], [-3.152, 1.118, -0.847], [3.604, -0.321, -0.568], [-1.751, 1.261, -0.145], [0.363, -0.72, -0.868], [0.978, -1.239, -0.237], [1.777, 0.133, -5.359], [0.71, -0.596, -1.613], [0.384, 1.375, -0.478], [0.529, 0.492, -0.022], [3.947, 1.359, 3.898], [0.535, 1.824, -0.284]],
 "work": [[2.679], [1.183], [0.002], [0.445], [0.291], [0.595], [0.08], [0.158], [0.404], [0.085], [0.182], [0.07], [0.257], [-0.035], [0.062], [0.048], [0.564], [-0.023]]}

Sum of the work: 7.048 eV. Energy above the relaxed shape: 6.756 eV